Bond lengths and angles (computed, gas phase, atoms numbered as in the SMILES, hydrogens last):

**CC[C@]12CC[C@@]1([C@H](O)c1cnns1)CC[C@H]2Br**

bond: length (Å)
C1-C2: 1.524
C2-C3: 1.521
C3-C4: 1.551
C4-C5: 1.541
C5-C6: 1.545
C6-C7: 1.522
C7-O8: 1.421
C7-C9: 1.503
C9:C10: 1.371
C10:N11: 1.364
N11:N12: 1.286
N12:S13: 1.686
C6-C14: 1.539
C14-C15: 1.533
C15-C16: 1.518
C16-Br17: 1.949
C6-C3: 1.595
S13:C9: 1.695
C16-C3: 1.519
C1-H18: 1.089
C1-H19: 1.088
C1-H20: 1.090
C2-H21: 1.093
C2-H22: 1.094
C4-H23: 1.088
C4-H24: 1.088
C5-H25: 1.089
C5-H26: 1.090
C7-H27: 1.096
O8-H28: 0.961
C10-H29: 1.078
C14-H30: 1.090
C14-H31: 1.090
C15-H32: 1.088
C15-H33: 1.090
C16-H34: 1.088

angle: value (degrees)
C1-C2-C3: 116.6
C2-C3-C4: 112.0
C2-C3-C6: 120.8
C2-C3-C16: 115.2
C4-C3-C6: 88.4
C4-C3-C16: 114.1
C6-C3-C16: 103.4
C3-C4-C5: 90.7
C4-C5-C6: 90.6
C5-C6-C7: 113.6
C5-C6-C14: 113.6
C5-C6-C3: 88.9
C7-C6-C14: 113.4
C7-C6-C3: 119.5

**CC[C@]12CC[C@@H]1C[C@H]2NO**

bond: length (Å)
C1-C2: 1.526
C2-C3: 1.531
C3-C4: 1.571
C4-C5: 1.592
C5-C6: 1.558
C6-C7: 1.560
C7-C8: 1.591
C8-N9: 1.448
N9-O10: 1.439
C6-C3: 1.493
C8-C3: 1.578
C1-H11: 1.089
C1-H12: 1.090
C1-H13: 1.090
C2-H14: 1.091
C2-H15: 1.091
C4-H16: 1.090
C4-H17: 1.089
C5-H18: 1.086
C5-H19: 1.088
C6-H20: 1.093
C7-H21: 1.090
C7-H22: 1.086
C8-H23: 1.094
N9-H24: 1.014
O10-H25: 0.959

angle: value (degrees)
C1-C2-C3: 109.9
C2-C3-C4: 107.9
C2-C3-C6: 117.7
C2-C3-C8: 106.4
C4-C3-C6: 86.2
C4-C3-C8: 144.3
C6-C3-C8: 86.6
C3-C4-C5: 85.7
C4-C5-C6: 83.3
C5-C6-C7: 157.4
C5-C6-C3: 89.7
C7-C6-C3: 89.9
C6-C7-C8: 83.9
C7-C8-N9: 109.8